Vibrations (calculated, gas phase, harmonic):

O=C(C[C@H]1N[C@H](O)CCS1)[C@H]1CCc2cnccc21, C14H18N2O2S:

Harmonic vibrations (cm^-1): 26, 44, 54, 84, 98, 106, 124, 175, 204, 250, 263, 287, 310, 328, 343, 355, 382, 400, 414, 435, 496, 502, 513, 531, 582, 601, 619, 632, 665, 698, 706, 758, 794, 806, 840, 863, 875, 881, 894, 907, 931, 950, 976, 987, 988, 1015, 1026, 1052, 1057, 1066, 1101, 1115, 1132, 1148, 1157, 1163, 1180, 1190, 1200, 1207, 1230, 1240, 1254, 1280, 1293, 1300, 1311, 1314, 1322, 1339, 1344, 1350, 1350, 1375, 1402, 1447, 1448, 1471, 1480, 1483, 1487, 1498, 1502, 1516, 1614, 1642, 1761, 3002, 3038, 3045, 3046, 3049, 3054, 3069, 3099, 3104, 3109, 3116, 3144, 3145, 3166, 3168, 3185, 3494, 3813
Zero-point energy: 193.5 kcal/mol
Entropy at 298.15 K (vibrations below 60 cm^-1 counted as 60): 544.5 J/(mol K)
Rotational constants (GHz): 0.526, 0.297, 0.238

O=C(C[C@H]1NC[C@H]2NCCC[C@@]23CSC[C@H]13)[C@H]1CCCNC1, C17H29N3OS:

Harmonic vibrations (cm^-1): 12, 23, 40, 76, 95, 123, 138, 148, 159, 188, 203, 224, 245, 249, 262, 297, 310, 340, 349, 370, 400, 421, 424, 444, 450, 481, 497, 519, 530, 540, 573, 579, 608, 631, 705, 713, 729, 766, 781, 790, 821, 823, 857, 874, 877, 890, 894, 902, 918, 922, 938, 942, 975, 984, 998, 1006, 1026, 1038, 1057, 1066, 1074, 1084, 1089, 1103, 1111, 1123, 1131, 1148, 1154, 1158, 1176, 1176, 1181, 1186, 1190, 1211, 1218, 1233, 1237, 1242, 1251, 1267, 1291, 1296, 1302, 1309, 1321, 1324, 1339, 1343, 1354, 1363, 1366, 1371, 1376, 1382, 1389, 1395, 1418, 1422, 1432, 1434, 1438, 1445, 1475, 1480, 1483, 1486, 1487, 1493, 1495, 1505, 1506, 1508, 1515, 1516, 1521, 1756, 2890, 2938, 2943, 2980, 2982, 2999, 3013, 3027, 3028, 3036, 3040, 3042, 3051, 3059, 3065, 3076, 3078, 3081, 3081, 3083, 3086, 3088, 3094, 3098, 3122, 3158, 3504, 3539, 3550
Zero-point energy: 287.4 kcal/mol
Entropy at 298.15 K (vibrations below 60 cm^-1 counted as 60): 598.7 J/(mol K)
Rotational constants (GHz): 0.581, 0.113, 0.105

O=C(C[C@H]1NC[C@H]2NCCC[C@@]23CSC[C@@H]13)[C@@H]1CCCNC1, C17H29N3OS:

Harmonic vibrations (cm^-1): 31, 34, 52, 82, 94, 124, 136, 146, 170, 195, 215, 248, 273, 286, 300, 303, 331, 343, 355, 372, 399, 415, 432, 448, 453, 481, 495, 506, 539, 555, 580, 586, 628, 679, 688, 712, 756, 764, 789, 794, 805, 815, 848, 866, 870, 877, 888, 891, 903, 914, 920, 940, 959, 975, 990, 996, 1004, 1036, 1046, 1050, 1062, 1074, 1083, 1088, 1102, 1122, 1127, 1138, 1153, 1164, 1166, 1178, 1190, 1192, 1200, 1206, 1215, 1232, 1236, 1249, 1255, 1269, 1278, 1286, 1299, 1311, 1314, 1330, 1340, 1345, 1349, 1361, 1366, 1370, 1375, 1378, 1384, 1390, 1395, 1396, 1408, 1418, 1430, 1462, 1478, 1485, 1489, 1491, 1492, 1496, 1498, 1499, 1504, 1507, 1509, 1517, 1521, 1755, 2935, 2946, 2972, 3007, 3017, 3024, 3025, 3033, 3035, 3039, 3043, 3054, 3060, 3064, 3067, 3071, 3074, 3078, 3080, 3090, 3091, 3091, 3106, 3108, 3123, 3159, 3493, 3518, 3525
Zero-point energy: 287.7 kcal/mol
Entropy at 298.15 K (vibrations below 60 cm^-1 counted as 60): 589.6 J/(mol K)
Rotational constants (GHz): 0.453, 0.187, 0.166

O=C(C[C@H]1NCCCC[C@H]1Br)c1cnncn1, C11H15BrN4O:

Harmonic vibrations (cm^-1): 26, 32, 50, 78, 102, 109, 131, 155, 206, 218, 234, 254, 312, 333, 352, 382, 399, 436, 486, 501, 530, 573, 626, 667, 677, 700, 737, 778, 805, 808, 832, 872, 908, 927, 948, 975, 979, 987, 995, 1041, 1048, 1067, 1076, 1106, 1107, 1147, 1149, 1180, 1203, 1207, 1237, 1251, 1268, 1276, 1301, 1309, 1320, 1348, 1360, 1363, 1373, 1387, 1398, 1400, 1412, 1464, 1466, 1479, 1494, 1498, 1508, 1518, 1568, 1599, 1764, 3011, 3013, 3027, 3036, 3053, 3060, 3068, 3084, 3087, 3089, 3093, 3121, 3206, 3221, 3534
Zero-point energy: 163.7 kcal/mol
Entropy at 298.15 K (vibrations below 60 cm^-1 counted as 60): 532.9 J/(mol K)
Rotational constants (GHz): 0.694, 0.225, 0.191